**Conformers, computed (isolated molecules, atoms numbered as in the SMILES, hydrogens last, ±0.1 kcal/mol)**

**CSc1cnc(NC(=O)c2nnncc2CN)[nH]1**

conformer	shape	relative energy (kcal/mol)
1	C1-S2-C3-C4 -98°; N5-C6-N7-C8 178°; C6-N7-C8-O9 1°; N7-C8-C10-N11 3°; C14-C15-C16-N17 107°; hydrogen bond N17-H···O9 2.24 Å; hydrogen bond N18-H···O9 2.10 Å	0.00
2	C1-S2-C3-C4 -96°; N5-C6-N7-C8 -179°; C6-N7-C8-O9 0°; N7-C8-C10-N11 5°; C14-C15-C16-N17 -5°; hydrogen bond N18-H···O9 2.10 Å	0.19
3	C1-S2-C3-C4 -99°; N5-C6-N7-C8 179°; C6-N7-C8-O9 0°; N7-C8-C10-N11 2°; C14-C15-C16-N17 -2°; hydrogen bond N18-H···O9 2.09 Å	0.20
4	C1-S2-C3-C4 1°; N5-C6-N7-C8 180°; C6-N7-C8-O9 0°; N7-C8-C10-N11 -5°; C14-C15-C16-N17 5°; hydrogen bond N18-H···O9 2.07 Å	2.11
5	C1-S2-C3-C4 4°; N5-C6-N7-C8 -178°; C6-N7-C8-O9 -1°; N7-C8-C10-N11 -5°; C14-C15-C16-N17 -103°; hydrogen bond N17-H···O9 2.24 Å; hydrogen bond N18-H···O9 2.07 Å	2.18

**CSc1cnc(OC(=O)[C@H]2CCCNC2)nn1**

conformer	shape	relative energy (kcal/mol)
1	C1-S2-C3-C4 180°; N5-C6-O7-C8 84°; C6-O7-C8-O9 -1°; O7-C8-C10-C11 169°; C8 on C10 equatorial	0.00
2	C1-S2-C3-C4 180°; N5-C6-O7-C8 -76°; C6-O7-C8-O9 -6°; O7-C8-C10-C11 169°; C8 on C10 equatorial	0.05
3	C1-S2-C3-C4 180°; N5-C6-O7-C8 -81°; C6-O7-C8-O9 -1°; O7-C8-C10-C11 74°; C8 on C10 equatorial	0.76
4	C1-S2-C3-C4 -178°; N5-C6-O7-C8 79°; C6-O7-C8-O9 5°; O7-C8-C10-C11 -58°; C8 on C10 equatorial	0.81
5	C1-S2-C3-C4 -180°; N5-C6-O7-C8 80°; C6-O7-C8-O9 2°; O7-C8-C10-C11 -3°; C8 on C10 equatorial	1.17

**CSc1cnc(OC(F)(F)F)n1/C=N\O**

conformer	shape	relative energy (kcal/mol)
1	C1-S2-C3-C4 103°; N5-C6-O7-C8 -30°; C6-O7-C8-F9 -170°; C6-N12-C13-N14 -56°; C13-N14-O15-H21 180°	0.00
2	C1-S2-C3-C4 -104°; N5-C6-O7-C8 20°; C6-O7-C8-F9 -69°; C6-N12-C13-N14 57°; C13-N14-O15-H21 -179°	0.05
3	C1-S2-C3-C4 97°; N5-C6-O7-C8 28°; C6-O7-C8-F9 -71°; C6-N12-C13-N14 53°; C13-N14-O15-H21 179°	1.04

**CSc1cnc(S(=O)(=O)NC(C)(C)C)c(N(N)C=O)n1**

conformer	shape	relative energy (kcal/mol)
1	C1-S2-C3-C4 -178°; N5-C6-S7-O8 77°; C6-S7-N10-C11 -78°; S7-N10-C11-C12 -80°; C6-C15-N16-N17 38°; hydrogen bond N17-H···O9 2.19 Å	0.00
2	C1-S2-C3-C4 -179°; N5-C6-S7-O8 -30°; C6-S7-N10-C11 -66°; S7-N10-C11-C12 -157°; C6-C15-N16-N17 -127°; hydrogen bond N10-H···O19 2.05 Å	0.35
3	C1-S2-C3-C4 178°; N5-C6-S7-O8 150°; C6-S7-N10-C11 66°; S7-N10-C11-C12 44°; C6-C15-N16-N17 -38°	0.54
4	C1-S2-C3-C4 179°; N5-C6-S7-O8 20°; C6-S7-N10-C11 152°; S7-N10-C11-C12 46°; C6-C15-N16-N17 -36°; hydrogen bond N17-H···O9 2.20 Å	1.76
5	C1-S2-C3-C4 -179°; N5-C6-S7-O8 -151°; C6-S7-N10-C11 -78°; S7-N10-C11-C12 -78°; C6-C15-N16-N17 -138°	2.14

**CSc1cnc2c(n1)[C@H](C(N)=O)[C@H](NN)C2**

conformer	shape	relative energy (kcal/mol)
1	C1-S2-C3-C4 -179°; C7-C9-C10-N11 32°; C9-C10-N11-H22 -178°; C9-C13-N14-N15 179°; C13-N14-N15-H26 -89°; hydrogen bond N11-H···N8 2.02 Å; hydrogen bond N14-H···O12 2.13 Å	0.00
2	C1-S2-C3-C4 -179°; C7-C9-C10-N11 28°; C9-C10-N11-H22 178°; C9-C13-N14-N15 -52°; C13-N14-N15-H26 -147°; hydrogen bond N11-H···N8 2.01 Å; hydrogen bond N14-H···O12 2.22 Å	0.46
3	C1-S2-C3-C4 180°; C7-C9-C10-N11 57°; C9-C10-N11-H22 -14°; C9-C13-N14-N15 55°; C13-N14-N15-H26 149°; hydrogen bond N11-H···N8 2.25 Å; hydrogen bond N14-H···O12 2.21 Å	1.27
4	C1-S2-C3-C4 -179°; C7-C9-C10-N11 75°; C9-C10-N11-H22 -168°; C9-C13-N14-N15 175°; C13-N14-N15-H26 -152°; hydrogen bond N14-H···O12 2.11 Å	2.82

**CSc1cnc2c(n1)C[C@H](N(C)C)CC[C@H]2CO**

conformer	shape	relative energy (kcal/mol)
1	C1-S2-C3-C4 -178°; C9-C10-N11-C12 -52°; C15-C16-C17-O18 -177°; C16-C17-O18-H39 -70°; hydrogen bond O18-H···N5 2.13 Å	0.00
2	C1-S2-C3-C4 178°; C9-C10-N11-C12 163°; C15-C16-C17-O18 57°; C16-C17-O18-H39 67°; hydrogen bond O18-H···N5 2.11 Å	0.75
3	C1-S2-C3-C4 -179°; C9-C10-N11-C12 -162°; C15-C16-C17-O18 -178°; C16-C17-O18-H39 -70°; hydrogen bond O18-H···N5 2.12 Å	1.44
4	C1-S2-C3-C4 -178°; C9-C10-N11-C12 77°; C15-C16-C17-O18 57°; C16-C17-O18-H39 67°; hydrogen bond O18-H···N5 2.11 Å	1.55
5	C1-S2-C3-C4 -180°; C9-C10-N11-C12 72°; C15-C16-C17-O18 -66°; C16-C17-O18-H39 177°	2.53